## Calculated electron affinities of radicals (gas phase, 298.15 K, ±0.5 kcal/mol)

radical,anion,electron affinity (kcal/mol)
C#Cc1nc(NC([CH2])=O)cs1,C#Cc1nc(NC([CH2-])=O)cs1,47.4
C#Cc1nc(OC([CH2])=O)cs1,C#Cc1nc(OC([CH2-])=O)cs1,54.8
C#Cc1nc([O])cs1,C#Cc1nc([O-])cs1,57.2
C#Cc1nc([N]C(C)=O)cs1,C#Cc1nc([N-]C(C)=O)cs1,68.4
[C]#Cc1nc(N(C)C)cs1,[C-]#Cc1nc(N(C)C)cs1,74.6
[C]#Cc1nc(C2CC2)cs1,[C-]#Cc1nc(C2CC2)cs1,77.6
[C]#Cc1nc(O)cs1,[C-]#Cc1nc(O)cs1,81.1
[C]#Cc1nc(NC(C)=O)cs1,[C-]#Cc1nc(NC(C)=O)cs1,82.4
[C]#Cc1nc(OC(C)=O)cs1,[C-]#Cc1nc(OC(C)=O)cs1,85.8
[C]#Cc1nc(Cl)cs1,[C-]#Cc1nc(Cl)cs1,87.4